**Geometry (calculated, isolated molecules, Å, at the energy minimum)**

CO[C@@]1(/C=N/O)CC[C@@H](Br)C[C@]1(OC=O)C(=O)Oc1nccnn1, C13H15BrN4O6:

39
CO[C@@]1(/C=N/O)CC[C@@H](Br)C[C@]1(OC=O)C(=O)Oc1nccnn1 C13H15BrN4O6
H -0.49 -0.46 -4.52
H -3.86 -0.97 -0.08
C -0.15 -0.85 0.88
H 1.74 2.26 -0.72
C 0.54 -2.90 0.07
H 2.99 -5.59 0.15
N -0.43 0.33 -2.83
C -2.95 -0.81 0.51
C 0.06 1.95 2.26
H 0.28 3.53 0.85
C -0.49 3.22 -1.84
C 0.92 -5.04 0.49
C 2.25 -4.81 0.13
H 0.57 -6.02 0.79
O -2.16 0.05 -0.15
H 1.78 0.90 0.38
O 0.59 -0.94 1.81
H 0.67 1.21 2.77
N 0.03 -4.06 0.46
C 0.24 0.30 -1.76
O 0.09 -0.58 -3.76
H -1.69 0.71 2.47
H 1.09 -0.37 -1.65
O -1.01 2.23 -0.96
H 1.78 3.06 1.63
O -2.71 -1.32 1.56
H 0.27 3.83 -1.36
H -1.34 3.84 -2.11
C -1.20 1.30 1.70
C -0.12 1.20 -0.60
C 1.16 1.74 0.04
Br -0.47 3.20 3.67
N 2.66 -3.61 -0.26
O -0.34 -1.86 -0.02
H -1.88 2.08 1.36
N 1.78 -2.62 -0.29
C -0.93 0.41 0.49
C 0.85 2.68 1.20
H -0.09 2.77 -2.75

Rotational constants (GHz): 0.289, 0.136, 0.115

CO[C@@]1(/C=N/O)CC[C@@H](NC(=O)CC(C)C)CN1, C12H23N3O3:

41
CO[C@@]1(/C=N/O)CC[C@@H](NC(=O)CC(C)C)CN1 C12H23N3O3
O -3.63 -2.91 4.35
H 0.83 0.50 -4.43
H 1.59 -0.74 -2.41
H -1.33 1.18 3.62
H 0.40 1.37 1.91
H 1.88 2.35 -2.27
C 2.67 1.54 -4.79
H -1.81 1.04 -0.16
C -2.25 -1.38 3.59
H -2.30 -0.98 4.60
H 2.70 -1.01 -3.75
N -1.53 -1.20 1.29
C -0.03 1.35 -2.05
H 3.50 1.97 -4.23
C 1.66 0.89 -3.85
H -0.86 2.54 1.55
H 3.08 0.81 -5.49
H -1.64 -2.20 1.25
H -0.84 -1.10 -0.67
C -0.64 1.48 1.60
H 0.44 -0.86 0.54
C -1.32 -0.71 2.61
C 1.08 1.94 -2.90
H -2.58 0.98 2.39
C -0.61 -0.66 0.30
N -2.89 -2.43 3.26
C 2.30 -0.25 -3.08
C 0.50 -2.21 3.07
H 1.50 -2.19 3.49
O 0.02 -0.88 3.11
H -0.13 -2.89 3.65
N 0.13 1.45 -0.71
H -4.09 -3.66 3.97
H 1.00 1.81 -0.35
H 2.21 2.34 -5.37
O -1.00 0.82 -2.56
H 0.65 2.76 -3.47
C -1.54 0.80 2.62
H 3.14 0.12 -2.47
H 0.56 -2.59 2.04
C -0.81 0.85 0.22

Rotational constants (GHz): 1.000, 0.158, 0.155

CO[C@@]1(/C=N/O)CC[C@H](NC(=O)CC(C)C)CN1, C12H23N3O3:

41
CO[C@@]1(/C=N/O)CC[C@H](NC(=O)CC(C)C)CN1 C12H23N3O3
H -3.19 2.43 -3.21
C 1.50 -0.35 -0.21
C 1.77 -2.42 1.22
N -0.63 0.85 -0.13
H -1.70 1.51 -3.08
C -1.82 3.22 -1.73
C 1.77 -4.62 0.23
H 1.74 -2.35 -0.91
H 3.21 -1.69 -0.19
H -1.40 -1.27 1.38
C -2.11 2.52 -3.06
H -0.74 3.27 -1.61
H 0.71 -4.46 0.04
C -2.37 4.64 -1.74
H -0.01 -0.43 2.10
H -2.16 2.95 0.38
C -0.32 -1.12 1.30
H -0.43 -1.07 -0.83
H -0.11 1.65 0.19
O 2.87 -0.87 4.32
H -2.15 5.16 -0.81
H -1.95 5.22 -2.56
H 2.31 -0.62 5.05
C 2.55 -1.79 2.35
H 2.34 -4.47 -0.69
H 3.64 -1.72 2.26
C -1.93 1.01 -0.49
C 2.12 -1.73 -0.10
H -3.49 2.41 -0.64
H -3.46 4.62 -1.87
H 0.12 -2.84 2.29
C -0.01 -0.46 -0.04
H 1.90 0.31 0.58
H 1.74 0.11 -1.17
N 0.33 -2.42 1.39
H 1.93 -5.63 0.59
C -2.41 2.44 -0.55
O -2.64 0.06 -0.80
N 1.96 -1.38 3.39
O 2.24 -3.76 1.26
H -1.69 3.08 -3.89

Rotational constants (GHz): 0.779, 0.174, 0.159